Reaction energies, computed (isolated molecules, 298.15 K, ±0.6 to 1.3 kcal/mol)

reaction: type, reaction enthalpy (kcal/mol), ΔG (kcal/mol)
CNCOc1cc(P(C)C)cc(B(O)O)c1CNc1ccccc1 + C (methane) ⇌ CNCOc1cc(P(C)C)cc(B(O)O)c1C + CNc1ccccc1: exchange of groups with methane, 11.1, 6.5
CNCOc1cc(P(C)C)cc(B(O)O)c1CNc1ccccc1 + ClCl (chlorine) ⇌ CNCOc1c(Cl)c(P(C)C)cc(B(O)O)c1CNc1ccccc1 + Cl (hydrogen chloride): chlorination of the aromatic ring, -22.5, -22.4
CNCOc1cc(P(C)C)cc(B(O)O)c1CNc1ccccc1 + ClCl (chlorine) ⇌ CNCOc1cc(P(C)C)cc(B(O)O)c1C(Cl)Nc1ccccc1 + Cl (hydrogen chloride): chlorination of a saturated carbon, -26.4, -26.5
CNCOc1cc(P(C)C)cc(B(O)O)c1CNc1ccccc1 + ClCl (chlorine) ⇌ CNCOc1cc(P(C)C)c(Cl)c(B(O)O)c1CNc1ccccc1 + Cl (hydrogen chloride): chlorination of the aromatic ring, -19.9, -20.1
CNCOc1cc(P(C)C)cc(B(O)O)c1CNc1ccccc1 + O[N+](=O)[O-] (nitric acid) ⇌ CNCOc1cc(P(C)C)c([N+](=O)[O-])c(B(O)O)c1CNc1ccccc1 + O (water): nitration of the aromatic ring with nitric acid, -28.1, -25.6
CNCOc1cc(P(C)C)cc(B(O)O)c1CNc1ccccc1 + O[N+](=O)[O-] (nitric acid) ⇌ CNCOc1cc(P(C)C)cc(B(O)O)c1CNc1ccc([N+](=O)[O-])cc1 + O (water): nitration of the aromatic ring with nitric acid, -29.7, -28.0
CNCOc1cc(P(C)C)cc(B(O)O)c1CNc1ccccc1 + ClCl (chlorine) ⇌ CP(C)c1cc(OCNCCl)c(CNc2ccccc2)c(B(O)O)c1 + Cl (hydrogen chloride): chlorination of a saturated carbon, -28.6, -27.9
CNCOc1ccccc1CC(=O)NC=NO + ClCl (chlorine) ⇌ CNCOc1ccc(Cl)cc1CC(=O)NC=NO + Cl (hydrogen chloride): chlorination of the aromatic ring, -25.4, -24.4
CNCOc1ccccc1CC(=O)NC=NO + ClCl (chlorine) ⇌ CNCOc1ccccc1C(Cl)C(=O)NC=NO + Cl (hydrogen chloride): chlorination of a saturated carbon, -23.0, -21.9
CNCOc1ccccc1CC(=O)NC=NO + O (water) ⇌ CNCOc1ccccc1CC(=O)O + NC=NO: hydrolysis of the C(=O)-N bond, 4.2, 2.3
CNCOc1ccccc1CC(=O)NC=NO + ClCl (chlorine) ⇌ CNCOc1c(Cl)cccc1CC(=O)NC=NO + Cl (hydrogen chloride): chlorination of the aromatic ring, -28.7, -26.8
CNCOc1ccccc1CC(=O)NC=NO + [H][H] (hydrogen) ⇌ CNCOc1ccccc1CC(=O)NCNO: hydrogenation of the C=N bond, -10.9, -1.7
CNCOc1ccccc1CC(=O)NC=NO + C (methane) ⇌ CCc1ccccc1OCNC + O=CNC=NO: exchange of groups with methane, 11.5, 8.6
CNCOc1ccccc1CC(=O)NC=NO + O[N+](=O)[O-] (nitric acid) ⇌ CNCOc1ccc([N+](=O)[O-])cc1CC(=O)NC=NO + O (water): nitration of the aromatic ring with nitric acid, -31.0, -28.9
CNCOc1cn[nH]n1 + ClCl (chlorine) ⇌ CNCOc1n[nH]nc1Cl + Cl (hydrogen chloride): chlorination of the aromatic ring, -25.4, -24.9
CNCOc1cn[nH]n1 + O[N+](=O)[O-] (nitric acid) ⇌ CNCOc1n[nH]nc1[N+](=O)[O-] + O (water): nitration of the aromatic ring with nitric acid, -21.9, -20.4
CNCOc1cn[nH]n1 + ClCl (chlorine) ⇌ CNC(Cl)Oc1cn[nH]n1 + Cl (hydrogen chloride): chlorination of a saturated carbon, -29.1, -28.4
CNCOc1cn[nH]n1 + ClCl (chlorine) ⇌ ClCNCOc1cn[nH]n1 + Cl (hydrogen chloride): chlorination of a saturated carbon, -29.2, -28.7